Conformers, computed (isolated molecules, atoms numbered as in the SMILES, hydrogens last, ±0.1 kcal/mol):

**NN[C@H](N[C@H]1C[C@H](F)[C@]2(/C(=N\O)C(N)=O)OCN[C@@H]12)c1ccsn1**

conformer	shape	energy above the lowest (kcal/mol)
1	H25-N1-N2-C3 -82°; N1-N2-C3-N4 -154°; N2-C3-N4-C5 47°; C3-N4-C5-C6 68°; C7-C9-C10-N11 -72°; hydrogen bond O12-H···O16 1.86 Å; hydrogen bond N18-H···O15 2.01 Å	0.00
2	H25-N1-N2-C3 -32°; N1-N2-C3-N4 -176°; N2-C3-N4-C5 61°; C3-N4-C5-C6 148°; C7-C9-C10-N11 175°; hydrogen bond O12-H···N18 1.62 Å	0.94
3	H25-N1-N2-C3 -36°; N1-N2-C3-N4 -68°; N2-C3-N4-C5 -71°; C3-N4-C5-C6 147°; C7-C9-C10-N11 -69°; hydrogen bond N4-H···O15 1.98 Å; hydrogen bond N18-H···O15 2.06 Å	1.96
4	H25-N1-N2-C3 85°; N1-N2-C3-N4 -175°; N2-C3-N4-C5 169°; C3-N4-C5-C6 164°; C7-C9-C10-N11 -69°; hydrogen bond N4-H···O15 2.06 Å; hydrogen bond N18-H···O15 2.02 Å	2.02
5	H25-N1-N2-C3 -98°; N1-N2-C3-N4 -84°; N2-C3-N4-C5 -63°; C3-N4-C5-C6 136°; C7-C9-C10-N11 -74°; hydrogen bond N4-H···O15 1.95 Å; hydrogen bond O12-H···O16 1.81 Å; hydrogen bond N18-H···O15 2.09 Å	3.89

**NN[C@H](N[C@H]1C[C@@H](F)[C@@]2(/C(=N\O)C(N)=O)OCN[C@@H]12)c1ccsn1**

conformer	shape	energy above the lowest (kcal/mol)
1	H25-N1-N2-C3 156°; N1-N2-C3-N4 -168°; N2-C3-N4-C5 62°; C3-N4-C5-C6 104°; C7-C9-C10-N11 113°; hydrogen bond N4-H···N18 2.22 Å; hydrogen bond O12-H···O16 1.69 Å	0.00
2	H25-N1-N2-C3 -30°; N1-N2-C3-N4 54°; N2-C3-N4-C5 106°; C3-N4-C5-C6 174°; C7-C9-C10-N11 120°; hydrogen bond N4-H···N24 2.13 Å	1.05
3	H25-N1-N2-C3 154°; N1-N2-C3-N4 51°; N2-C3-N4-C5 159°; C3-N4-C5-C6 57°; C7-C9-C10-N11 114°; hydrogen bond O12-H···O16 1.69 Å	2.32
4	H25-N1-N2-C3 155°; N1-N2-C3-N4 179°; N2-C3-N4-C5 -174°; C3-N4-C5-C6 175°; C7-C9-C10-N11 -48°	4.77
5	H25-N1-N2-C3 81°; N1-N2-C3-N4 -179°; N2-C3-N4-C5 -176°; C3-N4-C5-C6 -173°; C7-C9-C10-N11 -66°	6.92

**NN[C@H](N[C@@H]1C[C@H](F)[C@]2(/C(=N\O)C(N)=O)OCN[C@H]12)c1ccsn1**

conformer	shape	energy above the lowest (kcal/mol)
1	H25-N1-N2-C3 87°; N1-N2-C3-N4 48°; N2-C3-N4-C5 93°; C3-N4-C5-C6 -174°; C7-C9-C10-N11 -84°; hydrogen bond N1-H···N4 2.29 Å; hydrogen bond N4-H···N24 2.18 Å; hydrogen bond O12-H···O16 1.71 Å	0.00
2	H25-N1-N2-C3 -30°; N1-N2-C3-N4 -179°; N2-C3-N4-C5 75°; C3-N4-C5-C6 -89°; C7-C9-C10-N11 -89°; hydrogen bond N4-H···N18 2.12 Å; hydrogen bond O12-H···O16 1.71 Å	3.89